Effects of one substituent, calculated (isolated molecules, 298.15 K, ±0.5 kcal/mol)

**Bond dissociation enthalpy**

| substituent | molecule | product | bond dissociation enthalpy (kcal/mol) |
| --- | --- | --- | --- |
| methylthio | C=Cc1ccc(SC)cn1 | C=Cc1[c]cc(SC)cn1 + [H] | 112.4 |
| acetyl | C=Cc1ccc(C(C)=O)cn1 | C=Cc1[c]cc(C(C)=O)cn1 + [H] | 112.8 |
| mercapto | C=Cc1ccc(S)cn1 | C=Cc1[c]cc(S)cn1 + [H] | 112.7 |
| isopropyl | C=Cc1ccc(C(C)C)cn1 | C=Cc1[c]cc(C(C)C)cn1 + [H] | 112.6 |
| ethyl | C=Cc1ccc(CC)cn1 | C=Cc1[c]cc(CC)cn1 + [H] | 112.4 |
| hydroxymethyl | C=Cc1ccc(CO)cn1 | C=Cc1[c]cc(CO)cn1 + [H] | 112.8 |
| amino | C=Cc1ccc(N)cn1 | C=Cc1[c]cc(N)cn1 + [H] | 112.3 |
| benzyl | C=Cc1ccc(Cc2ccccc2)cn1 | C=Cc1[c]cc(Cc2ccccc2)cn1 + [H] | 112.7 |
| tert-butyl | C=Cc1ccc(C(C)(C)C)cn1 | C=Cc1[c]cc(C(C)(C)C)cn1 + [H] | 112.4 |
| cyano | C=Cc1ccc(C#N)cn1 | C=Cc1[c]cc(C#N)cn1 + [H] | 113.6 |
| methyl | C=Cc1ccc(C)cn1 | C=Cc1[c]cc(C)cn1 + [H] | 112.4 |
| carbamoyl | C=Cc1ccc(C(N)=O)cn1 | C=Cc1[c]cc(C(N)=O)cn1 + [H] | 112.9 |
| formyl | C=Cc1ccc(C=O)cn1 | C=Cc1[c]cc(C=O)cn1 + [H] | 112.9 |
| fluoro | C=Cc1ccc(F)cn1 | C=Cc1[c]cc(F)cn1 + [H] | 112.6 |
| dimethylamino | C=Cc1ccc(N(C)C)cn1 | C=Cc1[c]cc(N(C)C)cn1 + [H] | 112.2 |
| methylsulfonyl | C=Cc1ccc(S(C)(=O)=O)cn1 | C=Cc1[c]cc(S(C)(=O)=O)cn1 + [H] | 113.5 |
| trifluoromethyl | C=Cc1ccc(C(F)(F)F)cn1 | C=Cc1[c]cc(C(F)(F)F)cn1 + [H] | 113.6 |
| nitro | C=Cc1ccc([N+](=O)[O-])cn1 | C=Cc1[c]cc([N+](=O)[O-])cn1 + [H] | 113.4 |
| methoxycarbonyl | C=Cc1ccc(C(=O)OC)cn1 | C=Cc1[c]cc(C(=O)OC)cn1 + [H] | 113.2 |
| acetamido | C=Cc1ccc(NC(C)=O)cn1 | C=Cc1[c]cc(NC(C)=O)cn1 + [H] | 112.6 |

| substituent | molecule | product | bond dissociation enthalpy (kcal/mol) |
| --- | --- | --- | --- |
| carboxy | CN(CC(=O)O)C(=O)CS(C)(=O)=O | C[N]CC(=O)O + CS(=O)(=O)C[C]=O | 95.2 |
| hydroxymethyl | CN(CCO)C(=O)CS(C)(=O)=O | C[N]CCO + CS(=O)(=O)C[C]=O | 96.3 |
| acetyl | CC(=O)CN(C)C(=O)CS(C)(=O)=O | C[N]CC(C)=O + CS(=O)(=O)C[C]=O | 96.9 |
| dimethylamino | CN(C)CN(C)C(=O)CS(C)(=O)=O | C[N]CN(C)C + CS(=O)(=O)C[C]=O | 96.9 |
| ethyl | CCCN(C)C(=O)CS(C)(=O)=O | CCC[N]C + CS(=O)(=O)C[C]=O | 96.0 |
| ethynyl | C#CCN(C)C(=O)CS(C)(=O)=O | C#CC[N]C + CS(=O)(=O)C[C]=O | 96.1 |
| methylthio | CSCN(C)C(=O)CS(C)(=O)=O | C[N]CSC + CS(=O)(=O)C[C]=O | 96.8 |
| acetamido | CC(=O)NCN(C)C(=O)CS(C)(=O)=O | C[N]CNC(C)=O + CS(=O)(=O)C[C]=O | 97.9 |
| trifluoromethyl | CN(CC(F)(F)F)C(=O)CS(C)(=O)=O | C[N]CC(F)(F)F + CS(=O)(=O)C[C]=O | 94.8 |
| fluoro | CN(CF)C(=O)CS(C)(=O)=O | C[N]CF + CS(=O)(=O)C[C]=O | 95.9 |
| hydroxy | CN(CO)C(=O)CS(C)(=O)=O | C[N]CO + CS(=O)(=O)C[C]=O | 98.8 |
| cyano | CN(CC#N)C(=O)CS(C)(=O)=O | C[N]CC#N + CS(=O)(=O)C[C]=O | 94.5 |
| tert-butyl | CN(CC(C)(C)C)C(=O)CS(C)(=O)=O | C[N]CC(C)(C)C + CS(=O)(=O)C[C]=O | 95.2 |
| methyl | CCN(C)C(=O)CS(C)(=O)=O | CC[N]C + CS(=O)(=O)C[C]=O | 95.3 |
| cyclobutyl | CN(CC1CCC1)C(=O)CS(C)(=O)=O | C[N]CC1CCC1 + CS(=O)(=O)C[C]=O | 96.1 |
| chloro | CN(CCl)C(=O)CS(C)(=O)=O | C[N]CCl + CS(=O)(=O)C[C]=O | 96.2 |
| acetoxy | CC(=O)OCN(C)C(=O)CS(C)(=O)=O | C[N]COC(C)=O + CS(=O)(=O)C[C]=O | 96.8 |
| nitro | CN(C[N+](=O)[O-])C(=O)CS(C)(=O)=O | C[N]C[N+](=O)[O-] + CS(=O)(=O)C[C]=O | 97.6 |
| benzyl | CN(CCc1ccccc1)C(=O)CS(C)(=O)=O | C[N]CCc1ccccc1 + CS(=O)(=O)C[C]=O | 97.7 |
| amino | CN(CN)C(=O)CS(C)(=O)=O | C[N]CN + CS(=O)(=O)C[C]=O | 96.5 |

**Imine formation with methylamine with CN**

| substituent | molecule | product | reaction enthalpy (kcal/mol) |
| --- | --- | --- | --- |
| oxiranyl | O=C(C[SiH3])CC1CO1 | CN=C(C[SiH3])CC1CO1 + O | -1.1 |
| 4-methylphenyl | Cc1ccc(CC(=O)C[SiH3])cc1 | CN=C(C[SiH3])Cc1ccc(C)cc1 + O | -0.7 |
| hydroxy | O=C(CO)C[SiH3] | CN=C(CO)C[SiH3] + O | -1.3 |
| 4-nitrophenyl | O=C(C[SiH3])Cc1ccc([N+](=O)[O-])cc1 | CN=C(C[SiH3])Cc1ccc([N+](=O)[O-])cc1 + O | -1.3 |
| phenyl | O=C(C[SiH3])Cc1ccccc1 | CN=C(C[SiH3])Cc1ccccc1 + O | -0.7 |
| H | CC(=O)C[SiH3] | CN=C(C)C[SiH3] + O | 0.0 |
| acetamido | CC(=O)NCC(=O)C[SiH3] | CN=C(C[SiH3])CNC(C)=O + O | 0.5 |
| 4-fluorophenyl | O=C(C[SiH3])Cc1ccc(F)cc1 | CN=C(C[SiH3])Cc1ccc(F)cc1 + O | -0.8 |